# Isomers, calculated (isolated molecules, 298.15 K, machine-learned potential, ±0.3 kcal/mol)

## C13H15N3O2

isomer	enthalpy above the lowest of these (kcal/mol)
C[C@H]1COCO[C@H]1Cc1cccc2cnnnc12	1.1
C[C@H]1COCO[C@@H]1Cc1cccc2cnnnc12	0.0

## C10H21BN2O4S2

isomer	enthalpy above the lowest of these (kcal/mol)
NCCS(=O)(=O)[C@]1(B(O)O)CS[C@@H]2CCCN[C@H]2C1	3.3
NCCS(=O)(=O)[C@]1(B(O)O)CS[C@H]2CCCN[C@@H]2C1	0.0
NCCS(=O)(=O)[C@]1(B(O)O)CS[C@H]2CCCN[C@H]2C1	1.6
NCCS(=O)(=O)[C@]1(B(O)O)CS[C@@H]2CCCN[C@@H]2C1	5.9